Calculated enthalpies of isomers of C7H14N4O (isolated molecules, 298.15 K, machine-learned potential, ±2 kJ/mol)

| isomer | ΔH relative to the lowest isomer listed (kJ/mol) |
| --- | --- |
| CC[C@H](C)n1ncc(N(C)O)n1 | 216.3 |
| CN(C)CCCCC(=O)N=[N+]=[N-] | 159.9 |
| C[C@H]([C@@H](N)c1ncon1)N(C)C | 144.2 |
| CC(=O)NC[C@](N)(C#N)N(C)C | 12.2 |
| CN(C)CNC(=O)[C@H](N)CC#N | 2.5 |
| CN(C)[C@H](N)C(=O)NCCC#N | 0.0 |